Conformers, computed (isolated molecules, atoms numbered as in the SMILES, hydrogens last, machine-learned potential, ±0.4 kJ/mol)

**N#CCCC(=O)OCc1ccc(C#N)cc1**

{"conformer": "1", "shape": "C2-C3-C4-C5 -179°; C3-C4-C5-O6 5°; C4-C5-O7-C8 -177°; C5-O7-C8-C9 84°; O7-C8-C9-C10 79°", "delta_e_kj_per_mol": 0.0}
{"conformer": "2", "shape": "C2-C3-C4-C5 67°; C3-C4-C5-O6 55°; C4-C5-O7-C8 177°; C5-O7-C8-C9 -74°; O7-C8-C9-C10 -33°", "delta_e_kj_per_mol": 1.0}
{"conformer": "3", "shape": "C2-C3-C4-C5 68°; C3-C4-C5-O6 22°; C4-C5-O7-C8 -178°; C5-O7-C8-C9 84°; O7-C8-C9-C10 83°", "delta_e_kj_per_mol": 1.3}
{"conformer": "4", "shape": "C2-C3-C4-C5 -180°; C3-C4-C5-O6 -1°; C4-C5-O7-C8 180°; C5-O7-C8-C9 180°; O7-C8-C9-C10 -89°", "delta_e_kj_per_mol": 4.0}
{"conformer": "5", "shape": "C2-C3-C4-C5 -180°; C3-C4-C5-O6 2°; C4-C5-O7-C8 180°; C5-O7-C8-C9 180°; O7-C8-C9-C10 61°", "delta_e_kj_per_mol": 4.0}

**CN(CB(O)O)C(=O)Cc1ccc(Cl)cc1**

{"conformer": "1", "shape": "C1-N2-C3-B4 -104°; N2-C3-B4-O5 123°; C3-B4-O5-H22 178°; C3-B4-O6-H23 -2°; C1-N2-C7-O8 173°; hydrogen bond O6-H···O8 1.82 Å", "delta_e_kj_per_mol": 0.0}
{"conformer": "2", "shape": "C1-N2-C3-B4 -107°; N2-C3-B4-O5 123°; C3-B4-O5-H22 178°; C3-B4-O6-H23 -2°; C1-N2-C7-O8 175°; hydrogen bond O6-H···O8 1.81 Å", "delta_e_kj_per_mol": 0.1}
{"conformer": "3", "shape": "C1-N2-C3-B4 143°; N2-C3-B4-O5 150°; C3-B4-O5-H22 177°; C3-B4-O6-H23 12°; C1-N2-C7-O8 170°", "delta_e_kj_per_mol": 11.5}
{"conformer": "4", "shape": "C1-N2-C3-B4 153°; N2-C3-B4-O5 144°; C3-B4-O5-H22 -13°; C3-B4-O6-H23 11°; C1-N2-C7-O8 163°", "delta_e_kj_per_mol": 23.9}

**COC(=O)c1cncc2cc(Br)ccc12**

{"conformer": "1", "shape": "C1-O2-C3-O4 -1°; O2-C3-C5-C6 -15°", "delta_e_kj_per_mol": 0.0}
{"conformer": "2", "shape": "C1-O2-C3-O4 0°; O2-C3-C5-C6 162°", "delta_e_kj_per_mol": 6.6}

**C=C[C@@H](OC/C=C/c1ccc(C#N)cc1)C(=C)C**

{"conformer": "1", "shape": "C1-C2-C3-O4 -2°; C2-C3-O4-C5 -172°; C3-O4-C5-C6 68°; O4-C5-C6-C7 -122°; C6-C7-C8-C9 16°", "delta_e_kj_per_mol": 0.0}
{"conformer": "2", "shape": "C1-C2-C3-O4 -2°; C2-C3-O4-C5 -169°; C3-O4-C5-C6 -170°; O4-C5-C6-C7 5°; C6-C7-C8-C9 -169°", "delta_e_kj_per_mol": 0.7}
{"conformer": "3", "shape": "C1-C2-C3-O4 -4°; C2-C3-O4-C5 -171°; C3-O4-C5-C6 176°; O4-C5-C6-C7 124°; C6-C7-C8-C9 171°", "delta_e_kj_per_mol": 2.5}
{"conformer": "4", "shape": "C1-C2-C3-O4 -9°; C2-C3-O4-C5 -86°; C3-O4-C5-C6 -82°; O4-C5-C6-C7 -4°; C6-C7-C8-C9 -164°", "delta_e_kj_per_mol": 2.6}
{"conformer": "5", "shape": "C1-C2-C3-O4 0°; C2-C3-O4-C5 -142°; C3-O4-C5-C6 -61°; O4-C5-C6-C7 125°; C6-C7-C8-C9 16°", "delta_e_kj_per_mol": 6.3}

**C=C[C@@H](OC/C=C\c1ccc(C#N)cc1)C(=C)C**

{"conformer": "1", "shape": "C1-C2-C3-O4 -1°; C2-C3-O4-C5 -168°; C3-O4-C5-C6 77°; O4-C5-C6-C7 -119°; C6-C7-C8-C9 -45°", "delta_e_kj_per_mol": 0.0}
{"conformer": "2", "shape": "C1-C2-C3-O4 -1°; C2-C3-O4-C5 -168°; C3-O4-C5-C6 75°; O4-C5-C6-C7 -121°; C6-C7-C8-C9 135°", "delta_e_kj_per_mol": 0.0}
{"conformer": "3", "shape": "C1-C2-C3-O4 0°; C2-C3-O4-C5 -155°; C3-O4-C5-C6 179°; O4-C5-C6-C7 104°; C6-C7-C8-C9 141°", "delta_e_kj_per_mol": 2.2}
{"conformer": "4", "shape": "C1-C2-C3-O4 -4°; C2-C3-O4-C5 -171°; C3-O4-C5-C6 67°; O4-C5-C6-C7 25°; C6-C7-C8-C9 -136°", "delta_e_kj_per_mol": 5.0}
{"conformer": "5", "shape": "C1-C2-C3-O4 -12°; C2-C3-O4-C5 -85°; C3-O4-C5-C6 -175°; O4-C5-C6-C7 28°; C6-C7-C8-C9 -139°", "delta_e_kj_per_mol": 9.5}